Computed electron affinities of radicals (isolated molecules, 298.15 K, ±2 kJ/mol):

radical                             anion                                electron affinity (kJ/mol)
[CH2]S(=O)(=O)c1cccc(S(C)(=O)=O)n1  [CH2-]S(=O)(=O)c1cccc(S(C)(=O)=O)n1  272
CSc1cccc(C([O])=O)n1                CSc1cccc(C(=O)[O-])n1                353
[CH2]C(=O)c1cccc(SC)n1              [CH2-]C(=O)c1cccc(SC)n1              207
CSc1cccc(C[O])n1                    CSc1cccc(C[O-])n1                    219
CSc1cccc([N]C(C)=O)n1               CSc1cccc([N-]C(C)=O)n1               275
[CH2]C(=O)Nc1cccc(SC)n1             [CH2-]C(=O)Nc1cccc(SC)n1             204
[CH2]S(=O)(=O)c1cccc(SC)n1          [CH2-]S(=O)(=O)c1cccc(SC)n1          240